## Enthalpies of homolysis (computed, isolated molecules, 298.15 K, some bonds left out, ±0.02 eV)

### COC(CO)CC1CCC1

| bond | radicals formed | enthalpy of homolysis (eV) |
| --- | --- | --- |
| C-O | methyl radical ([CH3]) + [O]C(CO)CC1CCC1 | 3.601 |
| C-O | methoxy radical (C[O]) + OC[CH]CC1CCC1 | 3.809 |
| C-C | CO[CH]CC1CCC1 + [CH2]O | 3.633 |
| C-O | [CH2]C(CC1CCC1)OC + hydroxyl radical ([OH]) | 4.132 |
| C-C | CO[CH]CO + [CH2]C1CCC1 | 3.700 |
| C-C | [CH2]C(CO)OC + [CH]1CCC1 | 3.891 |
| C-H | [CH2]OC(CO)CC1CCC1 + hydrogen atom ([H]) | 4.157 |
| C-H | CO[C](CO)CC1CCC1 + hydrogen atom ([H]) | 4.200 |
| C-H | COC([CH]O)CC1CCC1 + hydrogen atom ([H]) | 4.150 |
| O-H | COC(C[O])CC1CCC1 + hydrogen atom ([H]) | 4.560 |
| C-H | COC([CH]C1CCC1)CO + hydrogen atom ([H]) | 4.227 |
| C-H | COC(CO)C[C]1CCC1 + hydrogen atom ([H]) | 4.241 |
| C-H | COC(CO)CC1[CH]CC1 + hydrogen atom ([H]) | 4.360 |
| C-H | COC(CO)CC1C[CH]C1 + hydrogen atom ([H]) | 4.340 |

### CCOC1C(Cl)CCCN1CO

| bond | radicals formed | enthalpy of homolysis (eV) |
| --- | --- | --- |
| C-C | methyl radical ([CH3]) + [CH2]OC1C(Cl)CCCN1CO | 3.752 |
| C-O | ethyl radical ([CH2]C) + [O]C1C(Cl)CCCN1CO | 3.800 |
| C-Cl | CCOC1[CH]CCCN1CO + chlorine atom ([Cl]) | 3.742 |
| C-N | CCOC1[N]CCCC1Cl + [CH2]O | 3.619 |
| C-O | [CH2]N1CCCC(Cl)C1OCC + hydroxyl radical ([OH]) | 3.970 |
| C-H | [CH2]COC1C(Cl)CCCN1CO + hydrogen atom ([H]) | 4.443 |
| C-H | C[CH]OC1C(Cl)CCCN1CO + hydrogen atom ([H]) | 4.157 |
| C-H | CCOC1[C](Cl)CCCN1CO + hydrogen atom ([H]) | 4.163 |
| C-H | CCOC1C(Cl)[CH]CCN1CO + hydrogen atom ([H]) | 4.246 |
| C-H | CCOC1C(Cl)C[CH]CN1CO + hydrogen atom ([H]) | 4.376 |
| C-H | CCOC1C(Cl)CC[CH]N1CO + hydrogen atom ([H]) | 4.065 |
| C-H | CCOC1C(Cl)CCCN1[CH]O + hydrogen atom ([H]) | 4.112 |
| O-H | CCOC1C(Cl)CCCN1C[O] + hydrogen atom ([H]) | 4.645 |

### OCCC=Cc1cccc(C(F)(F)F)c1

| bond | radicals formed | enthalpy of homolysis (eV) |
| --- | --- | --- |
| C-O | hydroxyl radical ([OH]) + [CH2]CC=Cc1cccc(C(F)(F)F)c1 | 4.133 |
| C-C | [CH2]O + [CH2]C=Cc1cccc(C(F)(F)F)c1 | 2.976 |
| C-C | [CH2]CO + [CH]=Cc1cccc(C(F)(F)F)c1 | 4.434 |
| C-C | [CH]=CCCO + FC(F)(F)c1c[c]ccc1 | 5.089 |
| C-C | OCCC=Cc1c[c]ccc1 + F[C](F)F | 4.786 |
| C-F | OCCC=Cc1cccc([C](F)F)c1 + fluorine atom ([F]) | 5.169 |
| O-H | [O]CCC=Cc1cccc(C(F)(F)F)c1 + hydrogen atom ([H]) | 4.593 |
| C-H | O[CH]CC=Cc1cccc(C(F)(F)F)c1 + hydrogen atom ([H]) | 4.119 |
| C-H | OC[CH]C=Cc1cccc(C(F)(F)F)c1 + hydrogen atom ([H]) | 3.626 |
| C-H | OCC[C]=Cc1cccc(C(F)(F)F)c1 + hydrogen atom ([H]) | 4.681 |
| C-H | OCCC=[C]c1cccc(C(F)(F)F)c1 + hydrogen atom ([H]) | 4.575 |
| C-H | OCCC=Cc1[c]ccc(C(F)(F)F)c1 + hydrogen atom ([H]) | 4.876 |
| C-H | OCCC=Cc1c[c]cc(C(F)(F)F)c1 + hydrogen atom ([H]) | 4.916 |
| C-H | OCCC=Cc1cc[c]c(C(F)(F)F)c1 + hydrogen atom ([H]) | 4.967 |
| C-H | OCCC=Cc1[c]c(C(F)(F)F)ccc1 + hydrogen atom ([H]) | 4.917 |

### COCCCCc1ccccc1

| bond | radicals formed | enthalpy of homolysis (eV) |
| --- | --- | --- |
| C-O | methyl radical ([CH3]) + [O]CCCCc1ccccc1 | 3.614 |
| C-O | methoxy radical (C[O]) + [CH2]CCCc1ccccc1 | 3.715 |
| C-C | [CH2]OC + [CH2]CCc1ccccc1 | 3.752 |
| C-C | [CH2]COC + [CH2]Cc1ccccc1 | 3.919 |
| C-C | [CH2]CCOC + benzyl radical ([CH2]c1ccccc1) | 3.354 |
| C-C | [CH2]CCCOC + phenyl radical ([c]1ccccc1) | 4.450 |
| C-H | [CH2]OCCCCc1ccccc1 + hydrogen atom ([H]) | 4.165 |
| C-H | CO[CH]CCCc1ccccc1 + hydrogen atom ([H]) | 4.115 |
| C-H | COC[CH]CCc1ccccc1 + hydrogen atom ([H]) | 4.343 |
| C-H | COCC[CH]Cc1ccccc1 + hydrogen atom ([H]) | 4.309 |
| C-H | COCCC[CH]c1ccccc1 + hydrogen atom ([H]) | 3.745 |
| C-H | COCCCCc1[c]cccc1 + hydrogen atom ([H]) | 4.867 |
| C-H | COCCCCc1c[c]ccc1 + hydrogen atom ([H]) | 4.862 |
| C-H | COCCCCc1cc[c]cc1 + hydrogen atom ([H]) | 4.882 |

### CC(=O)COC(=O)CC(C)=O

| bond | radicals formed | enthalpy of homolysis (eV) |
| --- | --- | --- |
| C-C | methyl radical ([CH3]) + CC(=O)CC(=O)OC[C]=O | 3.742 |
| C-C | acetyl radical (C[C]=O) + [CH2]OC(=O)CC(C)=O | 3.604 |
| C-O | [CH2]C(C)=O + CC(=O)CC([O])=O | 3.647 |
| C-O | CC(=O)C[O] + CC(=O)C[C]=O | 4.337 |
| C-C | CC(=O)CO[C]=O + [CH2]C(C)=O | 3.846 |
| C-C | [CH2]C(=O)OCC(C)=O + acetyl radical (C[C]=O) | 3.434 |
| C-C | CC(=O)COC(=O)C[C]=O + methyl radical ([CH3]) | 3.744 |
| C-H | [CH2]C(=O)COC(=O)CC(C)=O + hydrogen atom ([H]) | 4.197 |
| C-H | CC(=O)[CH]OC(=O)CC(C)=O + hydrogen atom ([H]) | 3.958 |
| C-H | CC(=O)[CH]C(=O)OCC(C)=O + hydrogen atom ([H]) | 4.046 |
| C-H | [CH2]C(=O)CC(=O)OCC(C)=O + hydrogen atom ([H]) | 4.181 |

### CC(=O)CNC(=O)NCC(N)=O

| bond | radicals formed | enthalpy of homolysis (eV) |
| --- | --- | --- |
| C-C | methyl radical ([CH3]) + NC(=O)CNC(=O)NC[C]=O | 3.777 |
| C-C | acetyl radical (C[C]=O) + [CH2]NC(=O)NCC(N)=O | 3.420 |
| C-N | [CH2]C(C)=O + [NH]C(=O)NCC(N)=O | 3.781 |
| C-N | CC(=O)C[NH] + NC(=O)CN[C]=O | 4.193 |
| C-N | CC(=O)CN[C]=O + [NH]CC(N)=O | 4.100 |
| C-N | CC(=O)CNC([NH])=O + [CH2]C(N)=O | 3.900 |
| C-C | [CH2]NC(=O)NCC(C)=O + N[C]=O | 3.597 |
| C-N | CC(=O)CNC(=O)NC[C]=O + amino radical ([NH2]) | 4.381 |
| C-H | [CH2]C(=O)CNC(=O)NCC(N)=O + hydrogen atom ([H]) | 4.178 |
| C-H | CC(=O)[CH]NC(=O)NCC(N)=O + hydrogen atom ([H]) | 3.508 |
| N-H | CC(=O)C[N]C(=O)NCC(N)=O + hydrogen atom ([H]) | 4.476 |
| N-H | CC(=O)CNC(=O)[N]CC(N)=O + hydrogen atom ([H]) | 4.478 |
| C-H | CC(=O)CNC(=O)N[CH]C(N)=O + hydrogen atom ([H]) | 3.659 |
| N-H | CC(=O)CNC(=O)NCC([NH])=O + hydrogen atom ([H]) | 4.945 |

### CN(C)c1ccccc1Cl

| bond | radicals formed | enthalpy of homolysis (eV) |
| --- | --- | --- |
| C-N | methyl radical ([CH3]) + C[N]c1ccccc1Cl | 3.012 |
| C-N | C[N]C + Clc1[c]cccc1 | 4.085 |
| C-Cl | CN(C)c1[c]cccc1 + chlorine atom ([Cl]) | 4.059 |
| C-H | [CH2]N(C)c1ccccc1Cl + hydrogen atom ([H]) | 3.977 |
| C-H | CN(C)c1[c]cccc1Cl + hydrogen atom ([H]) | 4.857 |
| C-H | CN(C)c1c[c]ccc1Cl + hydrogen atom ([H]) | 4.887 |
| C-H | CN(C)c1cc[c]cc1Cl + hydrogen atom ([H]) | 4.920 |
| C-H | CN(C)c1ccc[c]c1Cl + hydrogen atom ([H]) | 4.935 |

### COC(=O)C(C)(C)CC1CC1

| bond | radicals formed | enthalpy of homolysis (eV) |
| --- | --- | --- |
| C-O | methyl radical ([CH3]) + CC(C)(CC1CC1)C([O])=O | 3.760 |
| C-O | methoxy radical (C[O]) + CC(C)([C]=O)CC1CC1 | 4.318 |
| C-C | CO[C]=O + C[C](C)CC1CC1 | 3.958 |
| C-C | COC(=O)[C](C)CC1CC1 + methyl radical ([CH3]) | 3.513 |
| C-C | COC(=O)[C](C)C + [CH2]C1CC1 | 3.351 |
| C-C | [CH2]C(C)(C)C(=O)OC + [CH]1CC1 | 4.317 |
| C-H | [CH2]OC(=O)C(C)(C)CC1CC1 + hydrogen atom ([H]) | 4.300 |
| C-H | [CH2]C(C)(CC1CC1)C(=O)OC + hydrogen atom ([H]) | 4.437 |
| C-H | COC(=O)C(C)(C)[CH]C1CC1 + hydrogen atom ([H]) | 4.244 |
| C-H | COC(=O)C(C)(C)C[C]1CC1 + hydrogen atom ([H]) | 4.588 |
| C-H | COC(=O)C(C)(C)CC1[CH]C1 + hydrogen atom ([H]) | 4.718 |